Isomers (calculated, gas phase, 298.15 K)

**C12H13ClO2 (±3 kJ/mol)**

isomer                                relative enthalpy (kJ/mol)
C=CCC[C@@H](C(=O)O)c1ccc(Cl)cc1       68
O=C(O)C[C@@H]1CC[C@H]1c1ccc(Cl)cc1    74
CO[C@@H]1CC[C@H](c2ccc(Cl)cc2)C1=O    129
O=C(O)[C@@H]1CC[C@H](c2ccc(Cl)cc2)C1  0
C=C(C)[C@@H](O)C(=O)Cc1ccc(Cl)cc1     125
C#CCC[C@@H](O)[C@H](O)c1ccc(Cl)cc1    246

**C6H7N5O2S (±3 kJ/mol)**

isomer                                      relative enthalpy (kJ/mol)
CSc1nncnc1/C(=N\O)C(N)=O                    161
O=S(=O)(Nc1cc[nH]c1)c1nnc[nH]1              58
NC(=O)[C@@H]1C[C@H]1NC(=O)c1nnsn1           0
O=[N+]([O-])[C@@H]1CS[C@H]1/C=C/c1nn[nH]n1  399

**C5H7Cl2NO (±1.7 kJ/mol)**

isomer                 relative enthalpy (kJ/mol)
O=C1C[C@@H](Cl)CCN1Cl  25
N#C[C@@](O)(CCl)CCCl   0

**C4H7NO3 (±0.8 kJ/mol)**

isomer          relative enthalpy (kJ/mol)
NCO/C=C\C(=O)O  17
NCO/C=C/C(=O)O  0

**C2F3N3S (±1.7 kJ/mol)**

isomer           relative enthalpy (kJ/mol)
FC(F)(F)c1nnns1  56
FC(F)(F)c1nnsn1  0

**C11H13NO (±1 kJ/mol)**

isomer                relative enthalpy (kJ/mol)
CO/N=C/C=C\Cc1ccccc1  6
CO/N=C\C=C\Cc1ccccc1  3
CO/N=C\C=C/Cc1ccccc1  10
CO/N=C/C=C/Cc1ccccc1  0

**C9H10FNO2 (±2 kJ/mol)**

isomer                relative enthalpy (kJ/mol)
O=C(CCO)Nc1cccc(F)c1  0
O=C(CF)Nc1cccc(CO)c1  18
COc1cccc(NC(=O)CF)c1  41

**C6H10O2 (±0.8 kJ/mol)**

isomer          relative enthalpy (kJ/mol)
C/C(=C/C=O)CCO  0
C/C(=C\C=O)CCO  6